Proton affinities of NCC1CCCC1O, computed (isolated molecules, 298.15 K, ±0.5 kcal/mol):

ion formed: atom; proton affinity (kcal/mol)
[NH3+]CC1CCCC1O: N; 229.2